**Vibrations (computed, isolated molecules, harmonic)**

Nc1ccc([C@H]2CC[C@H]2B(O)O)cc1, C10H14BNO2:

Harmonic vibrations (cm^-1): 21, 34, 57, 118, 143, 164, 214, 256, 275, 328, 334, 386, 414, 436, 476, 505, 551, 586, 610, 628, 640, 650, 662, 732, 751, 762, 834, 835, 847, 907, 926, 940, 956, 975, 993, 1020, 1029, 1035, 1046, 1062, 1074, 1100, 1145, 1186, 1199, 1215, 1237, 1252, 1262, 1272, 1280, 1306, 1324, 1354, 1371, 1409, 1421, 1464, 1494, 1513, 1558, 1627, 1657, 1675, 3026, 3051, 3056, 3068, 3111, 3127, 3164, 3171, 3181, 3190, 3568, 3671, 3800, 3851
Zero-point energy: 613 kJ/mol
Entropy at 298.15 K (vibrations below 60 cm^-1 counted as 60): 473.2 J/(mol K)
Rotational constants (GHz): 1.366, 0.411, 0.366

COC(=O)c1csc(-c2ccccc2)n1, C11H9NO2S:

Harmonic vibrations (cm^-1): 18, 46, 76, 81, 124, 158, 173, 217, 273, 284, 323, 347, 391, 404, 466, 525, 571, 622, 641, 648, 700, 715, 763, 777, 794, 825, 857, 876, 927, 938, 993, 995, 1010, 1018, 1034, 1052, 1105, 1121, 1174, 1185, 1200, 1220, 1269, 1289, 1326, 1357, 1376, 1473, 1479, 1497, 1506, 1507, 1544, 1550, 1630, 1652, 1773, 3066, 3148, 3174, 3183, 3188, 3198, 3209, 3215, 3269
Zero-point energy: 470 kJ/mol
Entropy at 298.15 K (vibrations below 60 cm^-1 counted as 60): 481.7 J/(mol K)
Rotational constants (GHz): 1.188, 0.287, 0.232